# Bonds broken and formed, computed (gas phase, 298.15 K, bond dissociation enthalpies in kJ/mol, from a machine-learned potential, ±2 kJ/mol)

CC(=O)Nc1ncc(C)cn1 + F → CF + Cc1cnc(NC=O)nc1
Broken: C-C in CC(=O)Nc1ncc(C)cn1 370, F-H in F 570
Formed: C-F in CF 461, C-H in Cc1cnc(NC=O)nc1 403
ΔH = 940 - 864 = 76 kJ/mol

CCCC(=O)SCN + ClCl → Cl + NCSC(=O)CCCCl
Broken: H-C in CCCC(=O)SCN 427, Cl-Cl in ClCl 242
Formed: H-Cl in Cl 431, C-Cl in NCSC(=O)CCCCl 349
ΔH = 669 - 780 = -111 kJ/mol

O=C(O)c1csc(C(F)(F)F)n1 + C → CO + O=Cc1csc(C(F)(F)F)n1
Broken: O-C in O=C(O)c1csc(C(F)(F)F)n1 463, C-H in C 438
Formed: O-C in CO 384, C-H in O=Cc1csc(C(F)(F)F)n1 388
ΔH = 901 - 772 = 129 kJ/mol

CC(C)(C)c1ccnc(CO)n1 + F → CF + CC(C)c1ccnc(CO)n1
Broken: C-C in CC(C)(C)c1ccnc(CO)n1 320, F-H in F 570
Formed: C-F in CF 461, C-H in CC(C)c1ccnc(CO)n1 363
ΔH = 890 - 824 = 66 kJ/mol